Calculated conformers of C[C@@H](c1ccccc1)c1cnc(N[C@H]2CCC[C@H](N(C)C)C2)s1 (isolated molecules, atoms numbered as in the SMILES, hydrogens last, ±0.004 eV):

conformer	shape	relative energy (eV)
1	C1-C2-C3-C4 76°; C1-C2-C9-C10 -4°; N11-C12-N13-C14 12°; C12-N13-C14-C15 159°; C17-C18-N19-C20 -72°; N13 on C14 axial; N19 on C18 equatorial	0.000
2	C1-C2-C3-C4 73°; C1-C2-C9-C10 -5°; N11-C12-N13-C14 -166°; C12-N13-C14-C15 153°; C17-C18-N19-C20 -54°; N13 on C14 axial; N19 on C18 equatorial	0.032
3	C1-C2-C3-C4 10°; C1-C2-C9-C10 109°; N11-C12-N13-C14 -154°; C12-N13-C14-C15 67°; C17-C18-N19-C20 55°; N13 on C14 axial; N19 on C18 equatorial	0.044
4	C1-C2-C3-C4 26°; C1-C2-C9-C10 114°; N11-C12-N13-C14 13°; C12-N13-C14-C15 157°; C17-C18-N19-C20 73°; N13 on C14 axial; N19 on C18 equatorial	0.061
5	C1-C2-C3-C4 58°; C1-C2-C9-C10 131°; N11-C12-N13-C14 14°; C12-N13-C14-C15 159°; C17-C18-N19-C20 57°; N13 on C14 axial; N19 on C18 equatorial	0.064